# Reaction thermochemistry (calculated, isolated molecules, 298.15 K, ±0.02 eV)

reaction: type, heat of reaction (eV), ΔG (eV)
[SiH3]C1CC1Cl -> [SiH3]C1C=C1 + Cl (hydrogen chloride): reverse of the addition of hydrogen chloride to the C=C bond, 1.777, 1.293
[SiH3]C1CC1Br -> [SiH3]C1C=C1 + Br (hydrogen bromide): reverse of the addition of hydrogen bromide to the C=C bond, 1.840, 1.346
C#CC1=CC(C(=O)O)C1Cl + Cl (hydrogen chloride) -> C#CC1=CC(C(=O)O)C1 + ClCl (chlorine): reverse of the chlorination of a saturated carbon, 1.261, 1.242
C#CC1=CC(Cl)(C(=O)O)C1 + Cl (hydrogen chloride) -> C#CC1=CC(C(=O)O)C1 + ClCl (chlorine): reverse of the chlorination of a saturated carbon, 1.189, 1.162